# Computed bond dissociation enthalpy by substituent (gas phase, 298.15 K, ±0.6 kcal/mol)

| substituent | molecule | product | bond dissociation enthalpy (kcal/mol) |
| --- | --- | --- | --- |
| phenyl | O=C(O)c1cccc(OCc2ccccc2)c1 | O=C(O)c1cccc(O[CH]c2ccccc2)c1 + [H] | 85.4 |
| hydroxy | O=C(O)c1cccc(OCO)c1 | O=C(O)c1cccc(O[CH]O)c1 + [H] | 97.0 |
| acetamido | CC(=O)NCOc1cccc(C(=O)O)c1 | CC(=O)N[CH]Oc1cccc(C(=O)O)c1 + [H] | 95.8 |
| methylthio | CSCOc1cccc(C(=O)O)c1 | CS[CH]Oc1cccc(C(=O)O)c1 + [H] | 93.5 |
| ethyl | CCCOc1cccc(C(=O)O)c1 | CC[CH]Oc1cccc(C(=O)O)c1 + [H] | 97.0 |
| trifluoromethyl | O=C(O)c1cccc(OCC(F)(F)F)c1 | O=C(O)c1cccc(O[CH]C(F)(F)F)c1 + [H] | 97.9 |
| tert-butyl | CC(C)(C)COc1cccc(C(=O)O)c1 | CC(C)(C)[CH]Oc1cccc(C(=O)O)c1 + [H] | 97.5 |
| amino | NCOc1cccc(C(=O)O)c1 | N[CH]Oc1cccc(C(=O)O)c1 + [H] | 95.9 |
| acetyl | CC(=O)COc1cccc(C(=O)O)c1 | CC(=O)[CH]Oc1cccc(C(=O)O)c1 + [H] | 86.9 |
| isopropyl | CC(C)COc1cccc(C(=O)O)c1 | CC(C)[CH]Oc1cccc(C(=O)O)c1 + [H] | 97.1 |
| methylsulfonyl | CS(=O)(=O)COc1cccc(C(=O)O)c1 | CS(=O)(=O)[CH]Oc1cccc(C(=O)O)c1 + [H] | 97.0 |
| nitro | O=C(O)c1cccc(OC[N+](=O)[O-])c1 | O=C(O)c1cccc(O[CH][N+](=O)[O-])c1 + [H] | 95.0 |
| carbamoyl | NC(=O)COc1cccc(C(=O)O)c1 | NC(=O)[CH]Oc1cccc(C(=O)O)c1 + [H] | 91.3 |
| mercapto | O=C(O)c1cccc(OCS)c1 | O=C(O)c1cccc(O[CH]S)c1 + [H] | 94.4 |
| H | COc1cccc(C(=O)O)c1 | [CH2]Oc1cccc(C(=O)O)c1 + [H] | 98.2 |
| cyclopropyl | O=C(O)c1cccc(OCC2CC2)c1 | O=C(O)c1cccc(O[CH]C2CC2)c1 + [H] | 95.3 |
| cyano | N#CCOc1cccc(C(=O)O)c1 | N#C[CH]Oc1cccc(C(=O)O)c1 + [H] | 88.8 |
| methyl | CCOc1cccc(C(=O)O)c1 | C[CH]Oc1cccc(C(=O)O)c1 + [H] | 96.7 |
| ethynyl | C#CCOc1cccc(C(=O)O)c1 | C#C[CH]Oc1cccc(C(=O)O)c1 + [H] | 86.8 |
| methoxy | COCOc1cccc(C(=O)O)c1 | CO[CH]Oc1cccc(C(=O)O)c1 + [H] | 97.7 |
| carboxy | O=C(O)COc1cccc(C(=O)O)c1 | O=C(O)[CH]Oc1cccc(C(=O)O)c1 + [H] | 89.9 |
| hydroxymethyl | O=C(O)c1cccc(OCCO)c1 | O=C(O)c1cccc(O[CH]CO)c1 + [H] | 97.9 |
| formyl | O=CCOc1cccc(C(=O)O)c1 | O=C[CH]Oc1cccc(C(=O)O)c1 + [H] | 85.3 |
| bromo | O=C(O)c1cccc(OCBr)c1 | O=C(O)c1cccc(O[CH]Br)c1 + [H] | 97.5 |
| methoxycarbonyl | COC(=O)COc1cccc(C(=O)O)c1 | COC(=O)[CH]Oc1cccc(C(=O)O)c1 + [H] | 90.0 |
| dimethylamino | CN(C)COc1cccc(C(=O)O)c1 | CN(C)[CH]Oc1cccc(C(=O)O)c1 + [H] | 94.5 |
| aminomethyl | NCCOc1cccc(C(=O)O)c1 | NC[CH]Oc1cccc(C(=O)O)c1 + [H] | 97.1 |
| vinyl | C=CCOc1cccc(C(=O)O)c1 | C=C[CH]Oc1cccc(C(=O)O)c1 + [H] | 82.3 |
| fluoro | O=C(O)c1cccc(OCF)c1 | O=C(O)c1cccc(O[CH]F)c1 + [H] | 100.3 |
| chloro | O=C(O)c1cccc(OCCl)c1 | O=C(O)c1cccc(O[CH]Cl)c1 + [H] | 97.1 |
| acetoxy | CC(=O)OCOc1cccc(C(=O)O)c1 | CC(=O)O[CH]Oc1cccc(C(=O)O)c1 + [H] | 99.7 |
| benzyl | O=C(O)c1cccc(OCCc2ccccc2)c1 | O=C(O)c1cccc(O[CH]Cc2ccccc2)c1 + [H] | 97.2 |